Computed conformers of C#Cn1cnc([C@@](C)(C[N+](=O)[O-])[C@H]2SCO[C@@H]2Br)c1[Si](C)(C)C (gas phase, atoms numbered as in the SMILES, hydrogens last, from a machine-learned potential, ±0.4 kJ/mol)

| conformer | shape | ΔE (kJ/mol) |
| --- | --- | --- |
| 1 | N5-C6-C7-C8 -30°; C6-C7-C9-N10 71°; C7-C9-N10-O11 91°; C6-C7-C13-S14 56°; C6-C19-Si20-C21 -2° | 0.0 |
| 2 | N5-C6-C7-C8 31°; C6-C7-C9-N10 -169°; C7-C9-N10-O11 -72°; C6-C7-C13-S14 -70°; C6-C19-Si20-C21 123° | 1.3 |
| 3 | N5-C6-C7-C8 1°; C6-C7-C9-N10 -40°; C7-C9-N10-O11 105°; C6-C7-C13-S14 56°; C6-C19-Si20-C21 5° | 6.6 |
| 4 | N5-C6-C7-C8 108°; C6-C7-C9-N10 -166°; C7-C9-N10-O11 66°; C6-C7-C13-S14 177°; C6-C19-Si20-C21 141° | 9.3 |